Geometry, calculated (gas phase, Å, at the energy minimum):

25
C6H13NO4S
H -1.6700 2.9863 0.7862
C 1.0277 -3.3585 -0.2685
H 2.0262 -3.7832 -0.3418
H -2.3274 1.3742 0.4571
H 0.3558 1.9883 2.7967
H 0.6667 -3.4045 0.7548
N -0.2818 1.3775 0.9108
C 0.1207 1.4373 -0.4813
O 1.6417 -1.6139 -2.1022
H 1.6487 1.5833 1.6611
C -0.5398 0.3392 -1.2732
C -1.6176 1.9260 1.0744
H -0.1083 2.3958 -0.9659
O 1.9465 -0.9776 0.2796
H 0.7748 3.1288 1.5048
C 0.6774 2.0634 1.7594
H -1.4492 -1.4737 -2.2928
O -1.3122 -1.9283 -1.4466
H -0.8111 -1.0672 0.3548
O -1.0727 0.4997 -2.3464
H -1.9248 1.8323 2.1141
C -0.5191 -1.0778 -0.6952
H 0.3455 -3.8422 -0.9594
H 1.1971 1.2632 -0.5425
S 1.2054 -1.6685 -0.7381

Structure: CN(C)CC(=O)[C@@H](O)S(C)(=O)=O

23
C11H10OS
H 0.1989 -1.7489 -0.1357
C -1.6608 -1.0934 0.5943
C 3.7200 3.4238 -1.2952
C -3.4680 -2.6526 1.2235
C 3.3603 2.0552 -1.2055
C -0.4099 -0.8888 0.1258
H -3.2244 -4.8047 1.0566
H 2.0237 -0.2818 -0.7762
H -4.1437 -1.8559 1.5079
H -2.2785 -0.2420 0.8585
H 4.0073 1.2360 -1.4819
O -5.0478 -4.3278 1.7708
S 1.3301 3.3739 -0.3863
C 0.1778 0.4110 -0.0536
H -0.4307 1.2716 0.2051
H 2.7117 5.3267 -0.8441
C -3.9478 -4.0249 1.3593
H 4.6754 3.7791 -1.6471
H -1.5979 -3.2515 0.4948
C 2.0858 1.8601 -0.7271
C 1.4302 0.5902 -0.5222
C -2.2258 -2.4061 0.7622
C 2.7139 4.2508 -0.8839

Structure: O=C/C=C/C=C/C=C/c1cccs1

23
C11H10OS
H 0.1754 -0.0839 -0.3151
O 1.1211 5.8505 -1.5886
C -0.5041 -2.6059 0.6508
C 0.7678 -2.2445 1.0310
C 1.1254 -4.4713 0.5057
H -2.6432 -2.3761 0.8427
H 2.0575 4.0654 -1.6026
H -2.8341 -0.0685 0.4226
H 1.0105 -1.2620 1.4048
C -0.9396 1.6938 -0.2475
C -0.7840 0.3620 -0.0806
H -1.8931 2.1572 -0.0185
C 0.1189 2.5462 -0.7239
C 1.1427 4.6527 -1.4003
H 1.0689 2.0706 -0.9520
C 1.6990 -3.3104 0.9436
C -1.8477 -0.5112 0.3501
H 2.7423 -3.2244 1.2042
H 1.5962 -5.4263 0.3473
C 0.0084 3.8768 -0.9049
H -0.9096 4.4115 -0.6968
C -1.7342 -1.8295 0.6233
S -0.5444 -4.2726 0.2046

Structure: O=C/C=C/C=C/C=C\c1cccs1

23
C11H10OS
C 3.9420 -1.1613 0.8663
H 2.8514 -1.7614 -1.4987
H -5.5402 1.9157 -0.5333
H -3.8975 0.5850 -2.1063
H -1.4988 -0.3591 -2.1622
C 4.3978 -0.7609 2.1954
H -4.3961 2.4866 1.7608
S -2.3488 1.3797 1.0414
H 4.6383 -1.7104 0.2452
H 0.0984 0.1418 0.3983
C -2.4147 0.7040 -0.5456
C -1.3089 0.0067 -1.1584
C -4.5312 1.6431 -0.2671
H 2.0594 -0.3003 1.1264
C -0.0996 -0.2194 -0.6041
C 2.1799 -1.2146 -0.8488
C -3.9592 1.9528 0.9342
H 3.6556 -0.2038 2.7970
H 0.6821 -1.2670 -2.3060
C 2.6995 -0.8524 0.4464
O 5.4997 -1.0026 2.6404
C -3.6469 0.9282 -1.1137
C 0.9378 -0.9302 -1.3077

Structure: O=C/C=C/C=C\C=C\c1cccs1